Enthalpies of isomers of C9H14O2, computed (isolated molecules, 298.15 K, ±2 kJ/mol)

isomer	ΔH relative to the lowest isomer listed (kJ/mol)
CC(C)/C=C/[C@@H](C=O)[C@@H]1CO1	131
CC(C)[C@@H](C=O)/C=C/[C@@H]1CO1	126
O=C[C@@H](/C=C/C1CC1)CCO	116
O=C[C@@H](/C=C/CCO)C1CC1	116
C=C(C)/C=C/[C@@H](C=O)CCO	61
CC(C)(C)/C=C/C(C=O)C=O	35
CC(=O)OC/C=C/C1CCC1	33
CC(=O)/C=C/[C@@H](C=O)C(C)C	0